Computed isomers (gas phase, 298.15 K)

C10H12N2O3 (±0.2 kcal/mol):

isomer	ΔH relative to the lowest isomer listed (kcal/mol)
N[C@H](C[C@H]1CO1)c1ccc([N+](=O)[O-])cc1	0.0
N[C@H](C[C@@H]1CO1)c1ccc([N+](=O)[O-])cc1	0.8

C11H11F4NO (±0.3 kcal/mol):

isomer	ΔH relative to the lowest isomer listed (kcal/mol)
CO/C(CF)=N/Cc1ccc(C(F)(F)F)cc1	0.0
CO/C(CF)=N\Cc1ccc(C(F)(F)F)cc1	2.6

C14H21ClF2O4 (±0.3 kcal/mol):

isomer	ΔH relative to the lowest isomer listed (kcal/mol)
CO/C=C/[C@@]1(C)CC[C@](CCl)(C(=O)OCOC(F)F)CC1	0.0
CO/C=C/[C@@]1(C)CC[C@@](CCl)(C(=O)OCOC(F)F)CC1	0.2
CO/C=C\[C@@]1(C)CC[C@@](CCl)(C(=O)OCOC(F)F)CC1	0.3
CO/C=C\[C@@]1(C)CC[C@](CCl)(C(=O)OCOC(F)F)CC1	1.5

C10H8F3N7O3S (±0.3 kcal/mol):

isomer	ΔH relative to the lowest isomer listed (kcal/mol)
O=[N+]([O-])[C@H]1Cc2[nH]nnc2[C@@H]1Sc1ncc(/C(=N\O)C(F)(F)F)[nH]1	0.0
O=[N+]([O-])[C@H]1Cc2[nH]nnc2[C@H]1Sc1ncc(/C(=N\O)C(F)(F)F)[nH]1	2.0
O=[N+]([O-])[C@H]1Cc2[nH]nnc2[C@@H]1Sc1ncc(/C(=N/O)C(F)(F)F)[nH]1	4.2
O=[N+]([O-])[C@H]1Cc2[nH]nnc2[C@H]1Sc1ncc(/C(=N/O)C(F)(F)F)[nH]1	6.1

C5H8O2 (±0.17 kcal/mol):

isomer	ΔH relative to the lowest isomer listed (kcal/mol)
C[C@H]1O[C@@H]1[C@H]1CO1	0.0
C[C@H]1O[C@H]1[C@@H]1CO1	1.1
C[C@H]1O[C@H]1[C@H]1CO1	1.5
C[C@H]1O[C@@H]1[C@@H]1CO1	1.8

C6H10N2O3 (±0.2 kcal/mol):

isomer	ΔH relative to the lowest isomer listed (kcal/mol)
C/N=C(\CC(=O)O)NC(C)=O	0.0
C/N=C(/CC(=O)O)NC(C)=O	0.8

C9H14O (±0.2 kcal/mol):

isomer	ΔH relative to the lowest isomer listed (kcal/mol)
C#CC[C@H]1CC[C@H](CO)C1	0.0
C#CC[C@H]1CC[C@@H](CO)C1	0.1

C8H10O3S (±0.5 kcal/mol):

isomer	ΔH relative to the lowest isomer listed (kcal/mol)
CC(=O)O[C@H](S)Cc1ccco1	0.0
C=C[C@H](S/C=C/C(C)=O)C(=O)O	10.4
C=C[C@H](C=O)S/C=C\CC(=O)O	17.8
C=C[C@H](S/C=C/C=O)C(=O)OC	25.7
CS(=O)(=O)[C@H]1C[C@@H]1c1ccco1	32.5
CC#C[C@H]1COC(=O)[C@@H]1[S@](C)=O	43.1
C#CC(=C)CO/C=C/S(C)(=O)=O	76.6
C#C/C=C\OCC(=C)S(C)(=O)=O	77.6